Calculated reaction energies (isolated molecules, 298.15 K, machine-learned potential, ±0.03 eV)

| reaction | type | heat of reaction (eV) |
| --- | --- | --- |
| CCC(=O)C(O)c1ccc(N)cc1 + CN (methylamine) → CCC(=NC)C(O)c1ccc(N)cc1 + O (water) | imine formation with methylamine | -0.062 |
| CCC(=O)C(O)c1ccc(N)cc1 + C#N (hydrogen cyanide) → CCC(O)(C#N)C(O)c1ccc(N)cc1 | addition of hydrogen cyanide to the carbonyl group | -0.454 |
| CCC(=O)C(O)c1ccc(N)cc1 + O (water) → CCC(O)(O)C(O)c1ccc(N)cc1 | hydration of the carbonyl group | -0.219 |
| CCC(=O)C(O)c1ccc(N)cc1 + ClCl (chlorine) → CC(Cl)C(=O)C(O)c1ccc(N)cc1 + Cl (hydrogen chloride) | chlorination of a saturated carbon | -1.206 |